Bond dissociation enthalpies of C1CNCNC23CCNCC2CSC3C1 (calculated, gas phase, 298.15 K, ±3 kJ/mol)

bond	radicals formed	bond dissociation enthalpy (kJ/mol)
C-H	C1CNCNC23CCNCC2CS[C]3C1 + hydrogen atom, [H]	366
C-H	[CH]1SC2CCCNCNC23CCNCC13 + hydrogen atom, [H]	376
C-H	[CH]1NCCCC2SCC3CNCCC32N1 + hydrogen atom, [H]	380
C-H	[CH]1NCCC23NCNCCCC2SCC13 + hydrogen atom, [H]	390
C-H	[CH]1CCC2SCC3CNCCC32NCN1 + hydrogen atom, [H]	394
N-H	C1CNCNC23CC[N]CC2CSC3C1 + hydrogen atom, [H]	396
N-H	C1C[N]CNC23CCNCC2CSC3C1 + hydrogen atom, [H]	399
C-H	[CH]1CC23NCNCCCC2SCC3CN1 + hydrogen atom, [H]	400
C-H	[CH]1CCNCNC23CCNCC2CSC13 + hydrogen atom, [H]	404
N-H	C1CNC[N]C23CCNCC2CSC3C1 + hydrogen atom, [H]	409
C-H	C1CNCNC23CCNC[C]2CSC3C1 + hydrogen atom, [H]	410
C-H	[CH]1CNCNC23CCNCC2CSC3C1 + hydrogen atom, [H]	417
C-H	[CH]1CNCC2CSC3CCCNCNC123 + hydrogen atom, [H]	417